Geometry, calculated (isolated molecules, Å, at the energy minimum):

**CO/N=C(\[C@@H](C)N)n1ncnc1C(=O)OC, C8H13N5O3**

Rotational constants (GHz): 0.662, 0.409, 0.357

29
CO/N=C(\[C@@H](C)N)n1ncnc1C(=O)OC
C -2.8796 -2.2583 -1.5474
O -1.8336 -2.1090 -0.5922
N -0.9087 -1.2137 -1.1028
C 0.0684 -1.0535 -0.2973
C 0.2499 -1.7063 1.0623
C 1.6174 -1.4150 1.6527
N -0.7880 -1.3266 2.0159
N 1.0687 -0.1758 -0.8170
N 2.0983 -0.6796 -1.5288
C 2.7800 0.4072 -1.8569
N 2.2571 1.5722 -1.4087
C 1.1834 1.1691 -0.7550
C 0.2444 2.0059 0.0218
O -0.4868 1.5558 0.8731
O 0.3217 3.2822 -0.3177
C -0.5354 4.1489 0.4401
H -2.4782 -2.6066 -2.4964
H -3.5511 -3.0006 -1.1273
H -3.4020 -1.3141 -1.6890
H 0.1509 -2.7795 0.8897
H 1.7137 -1.9576 2.5891
H 1.7219 -0.3501 1.8658
H 2.4177 -1.7127 0.9778
H -0.8142 -0.3161 2.0829
H -1.6891 -1.6131 1.6570
H 3.6821 0.3482 -2.4393
H -0.3492 5.1428 0.0529
H -0.2852 4.0909 1.4960
H -1.5745 3.8649 0.2988

**C#CCC#CCN, C6H7N**

Rotational constants (GHz): 6.438, 1.069, 0.946

14
C#CCC#CCN
C -1.5595 2.5004 1.8234
C -1.0244 2.2472 0.7752
C -0.3737 1.9509 -0.5040
C -0.0338 0.5331 -0.6524
C 0.2484 -0.6330 -0.7766
C 0.6086 -2.0560 -0.8575
N 1.1516 -2.6265 0.3733
H -2.0323 2.7216 2.7475
H 0.5310 2.5540 -0.5921
H -1.0331 2.2545 -1.3183
H 1.3403 -2.1968 -1.6521
H -0.2712 -2.6324 -1.1406
H 0.4782 -2.5148 1.1199
H 1.9699 -2.1022 0.6543

**CC(=O)C[C@@H](Br)CCCO, C7H13BrO2**

Rotational constants (GHz): 0.839, 0.585, 0.379

23
CC(=O)C[C@@H](Br)CCCO
C -1.8539 3.2240 -0.2544
C -0.6679 2.2995 -0.1868
O 0.1798 2.2726 -1.0519
C -0.5840 1.4214 1.0478
C 0.5189 0.3871 0.9602
Br 0.7929 -0.3493 2.7631
C 0.2115 -0.7340 -0.0117
C 1.3740 -1.6828 -0.2533
C 1.0121 -2.7988 -1.2163
O -0.0408 -3.6196 -0.7295
H -2.7726 2.6380 -0.2945
H -1.7816 3.8563 -1.1333
H -1.9025 3.8369 0.6457
H -1.5499 0.9400 1.2186
H -0.4226 2.0858 1.9001
H 1.4651 0.8640 0.7191
H -0.0580 -0.2636 -0.9613
H -0.6594 -1.2893 0.3402
H 2.2219 -1.1268 -0.6626
H 1.7062 -2.1172 0.6929
H 1.8959 -3.4013 -1.4421
H 0.6453 -2.3845 -2.1548
H 0.2695 -4.0583 0.0648

**C/C(=C\CCl)C(=O)O, C5H7ClO2**

Rotational constants (GHz): 3.502, 0.796, 0.703

15
C/C(=C\CCl)C(=O)O
C 0.8054 -0.4877 -1.3388
C 0.3640 0.1763 -0.0720
C -0.7180 -0.1352 0.6555
C -1.6731 -1.2317 0.3468
Cl -3.2093 -0.5444 -0.2819
C 1.2419 1.2923 0.3678
O 2.2218 1.6466 -0.2397
O 0.8568 1.8854 1.5163
H 0.9766 0.2636 -2.1069
H 1.7522 -1.0057 -1.1905
H 0.0689 -1.1959 -1.7049
H -0.9404 0.4546 1.5336
H -1.9389 -1.7832 1.2434
H -1.3092 -1.9205 -0.4053
H 1.5012 2.5854 1.6764